Bond dissociation enthalpies, computed (gas phase, 298.15 K, from a machine-learned potential, ±2 kJ/mol)

CC(C)C(C#N)CC=O:

bond: radicals formed | bond dissociation enthalpy (kJ/mol)
C-C: methyl radical ([CH3]) + C[CH]C(C#N)CC=O | 378
C-C: isopropyl radical (C[CH]C) + N#C[CH]CC=O | 338
C-C: CC(C)[CH]CC=O + [C]#N | 501
C-C: CC(C)[CH]C#N + [CH2]C=O | 312
C-C: [CH2]C(C#N)C(C)C + formyl radical ([CH]=O) | 350
C-H: [CH2]C(C)C(C#N)CC=O + hydrogen atom ([H]) | 425
C-H: C[C](C)C(C#N)CC=O + hydrogen atom ([H]) | 409
C-H: CC(C)[C](C#N)CC=O + hydrogen atom ([H]) | 383
C-H: CC(C)C(C#N)[CH]C=O + hydrogen atom ([H]) | 384
C-H: CC(C)C(C#N)C[C]=O + hydrogen atom ([H]) | 376

CC(C)C(C)C#N:

C-C: methyl radical ([CH3]) + C[CH]C(C)C#N | 375
C-C: isopropyl radical (C[CH]C) + C[CH]C#N | 335
C-C: CC(C)[CH]C#N + methyl radical ([CH3]) | 345
C-C: C[CH]C(C)C + [C]#N | 503
C-H: [CH2]C(C)C(C)C#N + hydrogen atom ([H]) | 428
C-H: C[C](C)C(C)C#N + hydrogen atom ([H]) | 410
C-H: C[C](C#N)C(C)C + hydrogen atom ([H]) | 378
C-H: [CH2]C(C#N)C(C)C + hydrogen atom ([H]) | 429

CC(C)CC(C#N)c1ccccc1:

C-C: methyl radical ([CH3]) + C[CH]CC(C#N)c1ccccc1 | 370
C-C: isopropyl radical (C[CH]C) + [CH2]C(C#N)c1ccccc1 | 378
C-C: [CH2]C(C)C + N#C[CH]c1ccccc1 | 301
C-C: CC(C)C[CH]c1ccccc1 + [C]#N | 450
C-C: CC(C)C[CH]C#N + phenyl radical ([c]1ccccc1) | 393
C-H: [CH2]C(C)CC(C#N)c1ccccc1 + hydrogen atom ([H]) | 427
C-H: C[C](C)CC(C#N)c1ccccc1 + hydrogen atom ([H]) | 404
C-H: CC(C)[CH]C(C#N)c1ccccc1 + hydrogen atom ([H]) | 422
C-H: CC(C)C[C](C#N)c1ccccc1 + hydrogen atom ([H]) | 339
C-H: CC(C)CC(C#N)c1[c]cccc1 + hydrogen atom ([H]) | 472
C-H: CC(C)CC(C#N)c1c[c]ccc1 + hydrogen atom ([H]) | 472
C-H: CC(C)CC(C#N)c1cc[c]cc1 + hydrogen atom ([H]) | 473